**Vibrations, calculated (isolated molecules, harmonic)**

NS(=O)(=O)[C@H]1C[C@H]2[C@H](OC(F)(F)F)CC[C@@H]2c2cncnc21, C12H14F3N3O3S

Vibrational wavenumbers, cm⁻¹: 20, 28, 43, 57, 66, 88, 105, 128, 148, 177, 211, 228, 251, 259, 277, 334, 334, 362, 393, 413, 443, 450, 468, 484, 503, 512, 556, 565, 574, 598, 634, 639, 662, 690, 697, 716, 754, 793, 821, 836, 878, 890, 902, 918, 941, 954, 981, 1008, 1013, 1055, 1060, 1082, 1097, 1129, 1132, 1158, 1164, 1175, 1190, 1196, 1203, 1214, 1223, 1227, 1254, 1261, 1274, 1276, 1304, 1311, 1318, 1324, 1335, 1342, 1350, 1368, 1397, 1404, 1417, 1444, 1445, 1477, 1492, 1499, 1515, 1599, 1607, 1626, 2991, 3008, 3044, 3054, 3064, 3068, 3083, 3110, 3122, 3136, 3170, 3195, 3469, 3612
Zero-point energy: 7.431 eV
Entropy at 298.15 K (vibrations below 60 cm^-1 counted as 60): 591.3 J/(mol K)
Rotational constants (GHz): 0.424, 0.160, 0.125

NS(=O)(=O)[C@H]1C[C@@H]2[C@H](OC(F)(F)F)CC[C@H]2c2cncnc21, C12H14F3N3O3S

Vibrational wavenumbers, cm⁻¹: 29, 31, 51, 58, 64, 89, 96, 133, 154, 182, 206, 233, 248, 280, 292, 323, 333, 356, 421, 430, 442, 448, 470, 483, 489, 512, 547, 582, 595, 600, 634, 658, 665, 692, 702, 761, 778, 791, 803, 821, 869, 889, 910, 919, 924, 950, 978, 994, 1004, 1011, 1032, 1065, 1081, 1126, 1130, 1145, 1166, 1172, 1186, 1195, 1199, 1214, 1226, 1237, 1248, 1263, 1269, 1280, 1295, 1307, 1317, 1326, 1328, 1346, 1356, 1367, 1403, 1407, 1423, 1428, 1444, 1477, 1485, 1504, 1512, 1598, 1610, 1624, 3006, 3035, 3055, 3059, 3082, 3083, 3110, 3112, 3114, 3140, 3168, 3194, 3471, 3608
Zero-point energy: 7.436 eV
Entropy at 298.15 K (vibrations below 60 cm^-1 counted as 60): 589.4 J/(mol K)
Rotational constants (GHz): 0.435, 0.172, 0.139

CC(C)[C@H]1CCCC[C@H]([C@H](C)Br)CC1, C13H25Br

Vibrational wavenumbers, cm⁻¹: 33, 65, 73, 91, 134, 173, 215, 221, 235, 244, 258, 274, 278, 305, 327, 332, 373, 399, 426, 430, 440, 460, 478, 500, 605, 627, 740, 776, 821, 838, 852, 875, 918, 930, 939, 956, 968, 976, 1011, 1015, 1029, 1054, 1071, 1105, 1120, 1132, 1137, 1143, 1158, 1175, 1197, 1200, 1213, 1240, 1248, 1276, 1286, 1300, 1315, 1318, 1343, 1352, 1366, 1374, 1378, 1386, 1390, 1398, 1402, 1404, 1406, 1414, 1421, 1422, 1486, 1491, 1492, 1494, 1496, 1499, 1501, 1508, 1510, 1514, 1518, 1530, 2975, 3001, 3004, 3014, 3024, 3025, 3026, 3029, 3029, 3042, 3052, 3054, 3059, 3068, 3076, 3078, 3079, 3085, 3095, 3095, 3101, 3117, 3120, 3125, 3136
Zero-point energy: 9.815 eV
Entropy at 298.15 K (vibrations below 60 cm^-1 counted as 60): 521.8 J/(mol K)
Rotational constants (GHz): 0.788, 0.270, 0.239

CC(C)[C@H]1CCCC[C@H]([C@@H](C)Br)CC1, C13H25Br

Vibrational wavenumbers, cm⁻¹: 39, 57, 75, 98, 138, 150, 186, 214, 227, 230, 266, 270, 284, 289, 307, 351, 379, 404, 411, 440, 452, 459, 487, 541, 596, 600, 742, 767, 822, 839, 852, 878, 921, 930, 943, 952, 976, 983, 1003, 1014, 1016, 1059, 1069, 1097, 1117, 1124, 1134, 1140, 1155, 1188, 1194, 1207, 1228, 1238, 1255, 1278, 1284, 1299, 1314, 1329, 1342, 1352, 1360, 1369, 1379, 1389, 1391, 1397, 1402, 1406, 1408, 1416, 1420, 1422, 1486, 1490, 1491, 1494, 1495, 1498, 1501, 1508, 1509, 1513, 1517, 1530, 2973, 3001, 3004, 3006, 3026, 3027, 3028, 3029, 3032, 3034, 3034, 3055, 3057, 3066, 3074, 3076, 3080, 3090, 3092, 3095, 3101, 3116, 3119, 3123, 3143
Zero-point energy: 9.811 eV
Entropy at 298.15 K (vibrations below 60 cm^-1 counted as 60): 524.4 J/(mol K)
Rotational constants (GHz): 0.825, 0.264, 0.228

CC(C)[C@H]1CCCC[C@@H]([C@H](C)Br)CC1, C13H25Br

Vibrational wavenumbers, cm⁻¹: 38, 62, 79, 91, 133, 170, 172, 207, 220, 232, 245, 269, 282, 289, 313, 332, 354, 367, 411, 434, 452, 485, 508, 546, 591, 621, 755, 772, 795, 842, 850, 877, 914, 927, 945, 964, 968, 980, 1000, 1015, 1026, 1057, 1082, 1093, 1115, 1116, 1127, 1148, 1152, 1169, 1196, 1211, 1223, 1236, 1263, 1270, 1290, 1302, 1320, 1333, 1338, 1350, 1363, 1372, 1377, 1388, 1394, 1396, 1402, 1407, 1412, 1416, 1418, 1425, 1484, 1490, 1490, 1493, 1493, 1496, 1502, 1506, 1508, 1515, 1517, 1521, 2989, 3004, 3007, 3010, 3022, 3028, 3030, 3031, 3034, 3034, 3035, 3047, 3057, 3068, 3072, 3079, 3081, 3090, 3091, 3101, 3105, 3106, 3110, 3116, 3143
Zero-point energy: 9.807 eV
Entropy at 298.15 K (vibrations below 60 cm^-1 counted as 60): 526.2 J/(mol K)
Rotational constants (GHz): 1.055, 0.220, 0.210

CC(C)[C@H]1CCCC[C@@H]([C@@H](C)Br)CC1, C13H25Br

Vibrational wavenumbers, cm⁻¹: 38, 61, 84, 88, 122, 147, 193, 220, 227, 243, 251, 260, 281, 292, 318, 324, 350, 376, 393, 439, 457, 474, 495, 528, 604, 643, 729, 779, 804, 859, 871, 884, 898, 930, 943, 956, 974, 988, 1002, 1016, 1023, 1050, 1070, 1102, 1114, 1134, 1141, 1153, 1161, 1170, 1179, 1201, 1236, 1247, 1256, 1266, 1282, 1291, 1319, 1324, 1339, 1349, 1356, 1367, 1372, 1378, 1389, 1394, 1403, 1406, 1409, 1417, 1421, 1424, 1483, 1488, 1490, 1494, 1496, 1497, 1502, 1505, 1507, 1512, 1522, 1528, 2995, 3006, 3014, 3015, 3019, 3025, 3027, 3028, 3033, 3038, 3042, 3046, 3055, 3059, 3066, 3073, 3080, 3089, 3095, 3100, 3100, 3115, 3120, 3123, 3142
Zero-point energy: 9.808 eV
Entropy at 298.15 K (vibrations below 60 cm^-1 counted as 60): 526.4 J/(mol K)
Rotational constants (GHz): 0.797, 0.261, 0.216